**Bond dissociation enthalpies, calculated (gas phase, 298.15 K, some bonds left out, ±0.5 kcal/mol)**

COC(=O)c1nc(-c2ccccc2)co1

bond	radicals formed	bond dissociation enthalpy (kcal/mol)
C-O	[CH3] + [O]C(=O)c1nc(-c2ccccc2)co1	89.3
C-H	[CH2]OC(=O)c1nc(-c2ccccc2)co1 + [H]	99.4
C-O	C[O] + O=[C]c1nc(-c2ccccc2)co1	100.5
C-C	CO[C]=O + [c]1nc(-c2ccccc2)co1	108.9
C-H	COC(=O)c1nc(-c2[c]cccc2)co1 + [H]	112.3
C-H	COC(=O)c1nc(-c2c[c]ccc2)co1 + [H]	112.8
C-H	COC(=O)c1nc(-c2cc[c]cc2)co1 + [H]	113.0
C-H	COC(=O)c1nc(-c2ccccc2)[c]o1 + [H]	121.0
C-C	COC(=O)c1n[c]co1 + [c]1ccccc1	126.2

N#CC(N)C(=O)OCCN

bond	radicals formed	bond dissociation enthalpy (kcal/mol)
C-C	N#C[CH]N + NCCO[C]=O	73.0
C-H	N#C[C](N)C(=O)OCCN + [H]	73.1
C-N	N#C[CH]C(=O)OCCN + [NH2]	74.7
C-C	[CH2]OC(=O)C(N)C#N + [CH2]N	84.2
C-N	[CH2]COC(=O)C(N)C#N + [NH2]	87.1
C-H	N#CC(N)C(=O)OC[CH]N + [H]	89.4
C-C	[C]#N + N[CH]C(=O)OCCN	96.0
C-H	N#CC(N)C(=O)O[CH]CN + [H]	100.4
N-H	N#CC(N)C(=O)OCC[NH] + [H]	101.1
C-O	N#CC(N)[C]=O + NCC[O]	101.4
N-H	N#CC([NH])C(=O)OCCN + [H]	102.5

CC(C)c1nc(C(=O)O)cs1

bond	radicals formed	bond dissociation enthalpy (kcal/mol)
C-C	[CH3] + C[CH]c1nc(C(=O)O)cs1	75.8
C-H	C[C](C)c1nc(C(=O)O)cs1 + [H]	83.3
C-H	[CH2]C(C)c1nc(C(=O)O)cs1 + [H]	101.9
C-C	C[CH]C + O=C(O)c1cs[c]n1	104.8
C-C	CC(C)c1n[c]cs1 + O=[C]O	108.2
C-O	CC(C)c1nc([C]=O)cs1 + [OH]	110.8
O-H	CC(C)c1nc(C([O])=O)cs1 + [H]	111.1
C-H	CC(C)c1nc(C(=O)O)[c]s1 + [H]	120.6

C=CCCC(C)OC(C)=O

bond	radicals formed	bond dissociation enthalpy (kcal/mol)
C-C	[CH2]C=C + [CH2]C(C)OC(C)=O	76.2
C-H	C=C[CH]CC(C)OC(C)=O + [H]	85.4
C-C	[CH2]CC=C + C[CH]OC(C)=O	89.6
C-C	C=CCC[CH]OC(C)=O + [CH3]	90.4
C-O	C=CCC[CH]C + CC([O])=O	90.8
C-C	C=CCCC(C)O[C]=O + [CH3]	93.4
C-H	[CH2]C(=O)OC(C)CCC=C + [H]	98.5
C-H	C=CCC[C](C)OC(C)=O + [H]	100.0
C-H	C=CC[CH]C(C)OC(C)=O + [H]	100.6
C-O	C=CCCC(C)[O] + C[C]=O	100.7
C-C	[CH]=C + [CH2]CC(C)OC(C)=O	100.7
C-H	[CH2]C(CCC=C)OC(C)=O + [H]	102.9
C-H	C=[C]CCC(C)OC(C)=O + [H]	107.7
C-H	[CH]=CCCC(C)OC(C)=O + [H]	111.6